Electron affinities of radicals (computed, isolated molecules, 298.15 K, machine-learned potential, ±0.03 eV)

radical: anion; electron affinity (eV)
CC(=O)c1cccc(C(=O)O[CH]C(N)=O)c1: CC(=O)c1cccc(C(=O)O[CH-]C(N)=O)c1; 1.815
[CH2]C(=O)c1cccc(C(=O)OCC2CC2)c1: [CH2-]C(=O)c1cccc(C(=O)OCC2CC2)c1; 2.227
[CH2]C(=O)c1cccc(C(=O)OCC(C)(C)C)c1: [CH2-]C(=O)c1cccc(C(=O)OCC(C)(C)C)c1; 2.267
CC(=O)c1cccc(C(=O)O[CH]C=O)c1: CC(=O)c1cccc(C(=O)O[CH-]C=O)c1; 2.326
[CH2]C(=O)c1cccc(C(=O)OCC=O)c1: [CH2-]C(=O)c1cccc(C(=O)OCC=O)c1; 2.366
[CH2]C(=O)c1cccc(C(=O)OCBr)c1: [CH2-]C(=O)c1cccc(C(=O)OCBr)c1; 2.385
[CH2]C(=O)Oc1cccc(C(=O)OCS)c1: [CH2-]C(=O)Oc1cccc(C(=O)OCS)c1; 2.396
[CH2]C(=O)c1cccc(C(=O)OCC(N)=O)c1: [CH2-]C(=O)c1cccc(C(=O)OCC(N)=O)c1; 2.553
CC(=O)Oc1cccc(C(=O)OC[S])c1: CC(=O)Oc1cccc(C(=O)OC[S-])c1; 2.559
CC(=O)c1cccc(C(=O)OCC([NH])=O)c1: CC(=O)c1cccc(C(=O)OCC([NH-])=O)c1; 3.384